# Computed bonds broken and formed (gas phase, 298.15 K, bond dissociation enthalpies in kcal/mol, ±0.5 kcal/mol)

CCNC(B(O)O)C(=O)O + C -> CC + CNC(B(O)O)C(=O)O: ΔH 4.9 kcal/mol
  broken: C-C in CCNC(B(O)O)C(=O)O 87.8, C-H in C 104.7
  formed: C-C in CC 90.0, C-H in CNC(B(O)O)C(=O)O 97.6